Conformers (calculated, gas phase, atoms numbered as in the SMILES, hydrogens last, machine-learned potential, ±0.1 kcal/mol)

C[C@@H]1CC[C@@H](CCO)[C@H]1OC(F)(F)F:

{"conformer": "1", "shape": "C4-C5-C6-C7 178°; C5-C6-C7-O8 55°; C6-C7-O8-H28 179°; C5-C9-O10-C11 -154°; C9-O10-C11-F12 -175°", "delta_e_kcal_per_mol": 0.00}
{"conformer": "2", "shape": "C4-C5-C6-C7 -69°; C5-C6-C7-O8 -60°; C6-C7-O8-H28 -68°; C5-C9-O10-C11 -147°; C9-O10-C11-F12 -176°", "delta_e_kcal_per_mol": 0.74}
{"conformer": "3", "shape": "C4-C5-C6-C7 -177°; C5-C6-C7-O8 177°; C6-C7-O8-H28 66°; C5-C9-O10-C11 -153°; C9-O10-C11-F12 65°", "delta_e_kcal_per_mol": 1.14}
{"conformer": "4", "shape": "C4-C5-C6-C7 -179°; C5-C6-C7-O8 175°; C6-C7-O8-H28 173°; C5-C9-O10-C11 -153°; C9-O10-C11-F12 -55°", "delta_e_kcal_per_mol": 1.27}
{"conformer": "5", "shape": "C4-C5-C6-C7 -62°; C5-C6-C7-O8 -60°; C6-C7-O8-H28 -177°; C5-C9-O10-C11 -100°; C9-O10-C11-F12 175°", "delta_e_kcal_per_mol": 1.33}

C[C@@H]1CC[C@@H](CCO)C[C@@]1(F)NCC(=O)c1cnncn1:

{"conformer": "1", "shape": "C4-C5-C6-C7 -59°; C5-C6-C7-O8 -55°; C6-C7-O8-H35 -61°; C9-C10-N12-C13 -159°; C10-N12-C13-C14 137°; C1 on C2 equatorial; C6 on C5 equatorial; F11 on C10 axial; N12 on C10 equatorial; hydrogen bond N12-H···O15 2.13 Å", "delta_e_kcal_per_mol": 0.00}
{"conformer": "2", "shape": "C4-C5-C6-C7 -171°; C5-C6-C7-O8 179°; C6-C7-O8-H35 -59°; C9-C10-N12-C13 -158°; C10-N12-C13-C14 134°; C1 on C2 equatorial; C6 on C5 equatorial; F11 on C10 axial; N12 on C10 equatorial; hydrogen bond N12-H···O15 2.12 Å", "delta_e_kcal_per_mol": 0.38}
{"conformer": "3", "shape": "C4-C5-C6-C7 48°; C5-C6-C7-O8 63°; C6-C7-O8-H35 177°; C9-C10-N12-C13 -144°; C10-N12-C13-C14 83°; C1 on C2 equatorial; C6 on C5 equatorial; F11 on C10 axial; N12 on C10 equatorial", "delta_e_kcal_per_mol": 1.14}
{"conformer": "4", "shape": "C4-C5-C6-C7 -71°; C5-C6-C7-O8 -59°; C6-C7-O8-H35 -65°; C9-C10-N12-C13 -158°; C10-N12-C13-C14 90°; C1 on C2 axial; C6 on C5 axial; F11 on C10 equatorial; N12 on C10 axial", "delta_e_kcal_per_mol": 1.75}
{"conformer": "5", "shape": "C4-C5-C6-C7 -63°; C5-C6-C7-O8 -57°; C6-C7-O8-H35 -63°; C9-C10-N12-C13 -152°; C10-N12-C13-C14 -142°; C1 on C2 equatorial; C6 on C5 equatorial; F11 on C10 axial; N12 on C10 equatorial", "delta_e_kcal_per_mol": 2.26}

C[C@@H]1CC[C@@H](CCO)C[C@]1(F)NCC(=O)c1cnncn1:

{"conformer": "1", "shape": "C4-C5-C6-C7 -60°; C5-C6-C7-O8 -51°; C6-C7-O8-H35 -40°; C9-C10-N12-C13 54°; C10-N12-C13-C14 -96°; C1 on C2 equatorial; C6 on C5 equatorial; F11 on C10 equatorial; N12 on C10 axial; hydrogen bond O8-H···N21 2.17 Å", "delta_e_kcal_per_mol": 0.00}
{"conformer": "2", "shape": "C4-C5-C6-C7 -60°; C5-C6-C7-O8 -58°; C6-C7-O8-H35 -177°; C9-C10-N12-C13 146°; C10-N12-C13-C14 -87°; C1 on C2 equatorial; C6 on C5 equatorial; F11 on C10 equatorial; N12 on C10 axial", "delta_e_kcal_per_mol": 1.00}
{"conformer": "3", "shape": "C4-C5-C6-C7 -67°; C5-C6-C7-O8 77°; C6-C7-O8-H35 177°; C9-C10-N12-C13 63°; C10-N12-C13-C14 -102°; C1 on C2 equatorial; C6 on C5 equatorial; F11 on C10 equatorial; N12 on C10 axial", "delta_e_kcal_per_mol": 1.83}
{"conformer": "4", "shape": "C4-C5-C6-C7 50°; C5-C6-C7-O8 61°; C6-C7-O8-H35 63°; C9-C10-N12-C13 162°; C10-N12-C13-C14 -136°; C1 on C2 equatorial; C6 on C5 equatorial; F11 on C10 equatorial; N12 on C10 axial; hydrogen bond N12-H···O15 2.13 Å", "delta_e_kcal_per_mol": 2.30}
{"conformer": "5", "shape": "C4-C5-C6-C7 80°; C5-C6-C7-O8 -65°; C6-C7-O8-H35 79°; C9-C10-N12-C13 65°; C10-N12-C13-C14 -161°; C1 on C2 equatorial; C6 on C5 equatorial; F11 on C10 equatorial; N12 on C10 axial; hydrogen bond N12-H···N21 2.27 Å", "delta_e_kcal_per_mol": 3.57}

C[C@@H]1CC[C@H](CCc2ccccc2)CCS1:

{"conformer": "1", "shape": "C4-C5-C6-C7 67°; C5-C6-C7-C8 58°; C6-C7-C8-C9 -110°", "delta_e_kcal_per_mol": 0.00}
{"conformer": "2", "shape": "C4-C5-C6-C7 176°; C5-C6-C7-C8 -57°; C6-C7-C8-C9 116°", "delta_e_kcal_per_mol": 0.28}
{"conformer": "3", "shape": "C4-C5-C6-C7 177°; C5-C6-C7-C8 -176°; C6-C7-C8-C9 91°", "delta_e_kcal_per_mol": 0.51}
{"conformer": "4", "shape": "C4-C5-C6-C7 52°; C5-C6-C7-C8 175°; C6-C7-C8-C9 92°", "delta_e_kcal_per_mol": 0.75}
{"conformer": "5", "shape": "C4-C5-C6-C7 54°; C5-C6-C7-C8 60°; C6-C7-C8-C9 66°", "delta_e_kcal_per_mol": 0.76}

C[C@@H]1CC[C@@H](CN(C)C)[C@H](C(C)(C)C)S1:

{"conformer": "1", "shape": "C4-C5-C6-N7 -52°; C5-C6-N7-C8 172°; C5-C10-C11-C12 -58°", "delta_e_kcal_per_mol": 0.00}
{"conformer": "2", "shape": "C4-C5-C6-N7 -48°; C5-C6-N7-C8 -66°; C5-C10-C11-C12 -45°; C1 on C2 equatorial; C6 on C5 equatorial; C11 on C10 equatorial", "delta_e_kcal_per_mol": 0.42}
{"conformer": "3", "shape": "C4-C5-C6-N7 -167°; C5-C6-N7-C8 -158°; C5-C10-C11-C12 -178°", "delta_e_kcal_per_mol": 0.74}
{"conformer": "4", "shape": "C4-C5-C6-N7 -143°; C5-C6-N7-C8 -171°; C5-C10-C11-C12 -51°; C1 on C2 equatorial; C6 on C5 equatorial; C11 on C10 equatorial", "delta_e_kcal_per_mol": 0.95}
{"conformer": "5", "shape": "C4-C5-C6-N7 -171°; C5-C6-N7-C8 -163°; C5-C10-C11-C12 169°", "delta_e_kcal_per_mol": 2.11}

C[C@@H]1CC[C@H](CN(C)C)[C@H](C(C)(C)C)S1:

{"conformer": "1", "shape": "C4-C5-C6-N7 44°; C5-C6-N7-C8 -171°; C5-C10-C11-C12 157°; C1 on C2 equatorial; C6 on C5 axial; C11 on C10 equatorial", "delta_e_kcal_per_mol": 0.00}
{"conformer": "2", "shape": "C4-C5-C6-N7 135°; C5-C6-N7-C8 -72°; C5-C10-C11-C12 165°; C1 on C2 equatorial; C6 on C5 axial; C11 on C10 equatorial", "delta_e_kcal_per_mol": 0.20}
{"conformer": "3", "shape": "C4-C5-C6-N7 93°; C5-C6-N7-C8 66°; C5-C10-C11-C12 -74°; C1 on C2 equatorial; C6 on C5 axial; C11 on C10 equatorial", "delta_e_kcal_per_mol": 4.89}
{"conformer": "4", "shape": "C4-C5-C6-N7 49°; C5-C6-N7-C8 70°; C5-C10-C11-C12 -80°", "delta_e_kcal_per_mol": 5.54}
{"conformer": "5", "shape": "C4-C5-C6-N7 -180°; C5-C6-N7-C8 -66°; C5-C10-C11-C12 53°", "delta_e_kcal_per_mol": 6.56}